Reaction thermochemistry, calculated (isolated molecules, 298.15 K, ±0.7 kcal/mol)

reaction	type	heat of reaction (kcal/mol)
C#CC=C(C)c1ccc(C)cc1 + O[N+](=O)[O-] ⇌ C#CC=C(C)c1ccc(C)cc1[N+](=O)[O-] + O	nitration of the aromatic ring with nitric acid	-26.7
C#CC=C(C)c1ccc(OC)cc1 + O ⇌ C#CC(O)C(C)c1ccc(OC)cc1	addition of water to the C=C bond	-2.0
C#CCC(C)=CC1CO1 + O ⇌ C#CCC(C)(O)CC1CO1	addition of water to the C=C bond	-15.0
C#CCC(C)=CCN + O ⇌ C#CCC(C)(O)CCN	addition of water to the C=C bond	-14.0